Computed enthalpies of homolysis (isolated molecules, 298.15 K, ±2 kJ/mol):

CC(C)(C)c1ccncc1F:

{"bond": "C-C", "radicals_formed": "[CH3] + C[C](C)c1ccncc1F", "enthalpy_of_homolysis_kj_per_mol": 324}
{"bond": "C-C", "radicals_formed": "C[C](C)C + Fc1[c]ccnc1", "enthalpy_of_homolysis_kj_per_mol": 422}
{"bond": "C-F", "radicals_formed": "CC(C)(C)c1[c]cncc1 + [F]", "enthalpy_of_homolysis_kj_per_mol": 519}
{"bond": "C-H", "radicals_formed": "[CH2]C(C)(C)c1ccncc1F + [H]", "enthalpy_of_homolysis_kj_per_mol": 429}
{"bond": "C-H", "radicals_formed": "CC(C)(C)c1[c]cncc1F + [H]", "enthalpy_of_homolysis_kj_per_mol": 468}
{"bond": "C-H", "radicals_formed": "CC(C)(C)c1c[c]ncc1F + [H]", "enthalpy_of_homolysis_kj_per_mol": 453}
{"bond": "C-H", "radicals_formed": "CC(C)(C)c1ccn[c]c1F + [H]", "enthalpy_of_homolysis_kj_per_mol": 453}

CC(C)(C)c1cnccc1-c1ccccc1:

{"bond": "C-C", "radicals_formed": "[CH3] + C[C](C)c1cnccc1-c1ccccc1", "enthalpy_of_homolysis_kj_per_mol": 308}
{"bond": "C-C", "radicals_formed": "C[C](C)C + [c]1cnccc1-c1ccccc1", "enthalpy_of_homolysis_kj_per_mol": 388}
{"bond": "C-C", "radicals_formed": "CC(C)(C)c1[c]ccnc1 + [c]1ccccc1", "enthalpy_of_homolysis_kj_per_mol": 462}
{"bond": "C-H", "radicals_formed": "[CH2]C(C)(C)c1cnccc1-c1ccccc1 + [H]", "enthalpy_of_homolysis_kj_per_mol": 425}
{"bond": "C-H", "radicals_formed": "CC(C)(C)c1[c]nccc1-c1ccccc1 + [H]", "enthalpy_of_homolysis_kj_per_mol": 437}
{"bond": "C-H", "radicals_formed": "CC(C)(C)c1cn[c]cc1-c1ccccc1 + [H]", "enthalpy_of_homolysis_kj_per_mol": 449}
{"bond": "C-H", "radicals_formed": "CC(C)(C)c1cnc[c]c1-c1ccccc1 + [H]", "enthalpy_of_homolysis_kj_per_mol": 472}
{"bond": "C-H", "radicals_formed": "CC(C)(C)c1cnccc1-c1[c]cccc1 + [H]", "enthalpy_of_homolysis_kj_per_mol": 470}
{"bond": "C-H", "radicals_formed": "CC(C)(C)c1cnccc1-c1c[c]ccc1 + [H]", "enthalpy_of_homolysis_kj_per_mol": 471}
{"bond": "C-H", "radicals_formed": "CC(C)(C)c1cnccc1-c1cc[c]cc1 + [H]", "enthalpy_of_homolysis_kj_per_mol": 473}

CC(C)(C)c1cnccc1C(F)(F)F:

{"bond": "C-C", "radicals_formed": "[CH3] + C[C](C)c1cnccc1C(F)(F)F", "enthalpy_of_homolysis_kj_per_mol": 306}
{"bond": "C-C", "radicals_formed": "C[C](C)C + FC(F)(F)c1[c]cncc1", "enthalpy_of_homolysis_kj_per_mol": 387}
{"bond": "C-C", "radicals_formed": "CC(C)(C)c1[c]ccnc1 + F[C](F)F", "enthalpy_of_homolysis_kj_per_mol": 415}
{"bond": "C-F", "radicals_formed": "CC(C)(C)c1cnccc1[C](F)F + [F]", "enthalpy_of_homolysis_kj_per_mol": 491}
{"bond": "C-H", "radicals_formed": "[CH2]C(C)(C)c1cnccc1C(F)(F)F + [H]", "enthalpy_of_homolysis_kj_per_mol": 424}
{"bond": "C-H", "radicals_formed": "CC(C)(C)c1[c]nccc1C(F)(F)F + [H]", "enthalpy_of_homolysis_kj_per_mol": 437}
{"bond": "C-H", "radicals_formed": "CC(C)(C)c1cn[c]cc1C(F)(F)F + [H]", "enthalpy_of_homolysis_kj_per_mol": 453}
{"bond": "C-H", "radicals_formed": "CC(C)(C)c1cnc[c]c1C(F)(F)F + [H]", "enthalpy_of_homolysis_kj_per_mol": 473}